A distorted molecule, calculated positions (Å), displacements from the relaxed shape (Å), forces (eV/Å, ±0.009) and work on the way back, half of force times distance (eV). Atoms in the order of the SMILES, hydrogens last

C=C[C@H](S/C=C/Br)c1ccc(C#N)cc1:

{"atoms": ["C", "C", "C", "S", "C", "C", "Br", "C", "C", "C", "C", "C", "N", "C", "C", "H", "H", "H", "H", "H", "H", "H", "H", "H", "H"],
 "positions": [[-0.55, 2.46, 1.82], [0.36, 1.68, 1.13], [-0.26, 0.26, 0.72], [0.69, -1.06, 1.66], [0.31, -0.62, 3.12], [0.12, -1.54, 4.21], [-0.03, -1.26, 5.92], [-0.14, -0.04, -0.72], [-1.31, -0.32, -1.43], [-1.19, -0.56, -2.87], [0.03, -0.49, -3.49], [0.07, -0.82, -4.79], [0.26, -1.02, -6.14], [1.27, -0.34, -2.77], [1.09, -0.09, -1.38], [-0.16, 3.36, 2.07], [-1.31, 2.17, 2.12], [1.23, 1.85, 0.8], [-1.19, 0.14, 1.0], [0.58, 0.39, 3.42], [-0.15, -2.66, 3.88], [-2.31, -0.49, -1.08], [-2.14, -0.74, -3.41], [2.26, -0.32, -3.33], [1.99, 0.16, -0.66]],
 "displacements": [[-0.13, 0.0, 0.0], [0.07, 0.09, 0.04], [-0.05, 0.04, -0.01], [-0.08, 0.02, 0.07], [-0.13, 0.03, -0.14], [0.0, 0.06, 0.07], [0.05, -0.05, -0.05], [-0.03, 0.02, 0.02], [-0.04, -0.01, 0.05], [0.01, 0.0, -0.03], [-0.01, 0.08, -0.01], [-0.05, 0.01, 0.1], [0.07, 0.03, -0.12], [0.06, -0.01, -0.02], [-0.04, -0.01, 0.01], [-0.13, -0.07, 0.01], [0.1, -0.04, -0.06], [-0.05, 0.01, 0.06], [0.06, 0.03, -0.05], [0.02, 0.01, -0.13], [-0.13, -0.02, -0.01], [-0.08, -0.19, -0.09], [-0.04, 0.01, 0.01], [0.09, 0.03, -0.08], [-0.04, 0.06, 0.16]],
 "forces": [[14.69, 1.72, -6.38], [-10.8, -3.1, 2.58], [6.87, 1.57, -0.55], [0.74, -1.6, -5.51], [-0.6, -0.56, 8.92], [-0.7, -1.68, -7.42], [-0.07, 0.96, 3.2], [-1.33, -0.47, -0.65], [0.69, -0.84, -3.26], [-2.05, 0.72, 2.86], [1.57, -0.14, 2.88], [2.08, -2.08, -15.43], [-1.67, 1.54, 11.45], [-0.59, 0.76, 0.92], [3.01, 0.79, 0.37], [0.46, 2.86, 0.99], [-12.4, -4.7, 4.53], [6.45, 1.79, -2.2], [-4.86, -0.19, 1.6], [-0.42, 0.36, 0.16], [0.82, 2.64, 0.76], [0.15, 0.45, 0.75], [1.11, 0.03, 0.22], [-1.62, -0.11, 1.13], [-1.53, -0.72, -1.91]],
 "work": [[0.95], [0.47], [0.14], [0.24], [0.59], [0.31], [0.11], [-0.01], [0.09], [0.05], [0.03], [0.83], [0.72], [0.03], [0.06], [0.13], [0.66], [0.22], [0.19], [0.01], [0.08], [0.08], [0.02], [0.12], [0.14]]}

Sum of the work: 6.28 eV. Energy above the relaxed shape: 6.16 eV